Bonds broken and formed, calculated (isolated molecules, 298.15 K, bond dissociation enthalpies in kJ/mol, ±2 kJ/mol):

CN=C(O)CCO + ClCl (chlorine) -> Cl (hydrogen chloride) + OCCC(O)=NCCl: ΔH -122.0 kJ/mol
  broken: H-C in CN=C(O)CCO 374.2, Cl-Cl in ClCl (chlorine) 242.0
  formed: H-Cl in Cl (hydrogen chloride) 431.1, C-Cl in OCCC(O)=NCCl 307.1

CN=C([SiH3])CO + [H][H] (hydrogen) -> O (water) + CN=C(C)[SiH3]: ΔH -76.4 kJ/mol
  broken: O-C in CN=C([SiH3])CO 358.1, H-H in [H][H] (hydrogen) 435.4
  formed: O-H in O (water) 496.4, C-H in CN=C(C)[SiH3] 373.5

CN=CCC(=O)OC + S (hydrogen sulfide) -> COC(=O)CC=NCS + [H][H] (hydrogen): ΔH 55.9 kJ/mol
  broken: C-H in CN=CCC(=O)OC 373.0, S-H in S (hydrogen sulfide) 380.5
  formed: C-S in COC(=O)CC=NCS 262.2, H-H in [H][H] (hydrogen) 435.4